Electron affinities of radicals, calculated (isolated molecules, 298.15 K, machine-learned potential, ±0.5 kcal/mol)

radical,anion,electron affinity (kcal/mol)
FC(F)C1=NN=N[N]1,FC(F)c1nnn[n-]1,108.1